## Computed proton affinities (gas phase, 298.15 K, ±0.6 kcal/mol)

### COC(=O)c1ccncc1N(C)C

| ion formed | atom | proton affinity (kcal/mol) |
| --- | --- | --- |
| COC(=O)c1ccncc1[NH+](C)C | N | 232.8 |
| COC(=O)c1cc[nH+]cc1N(C)C | N | 230.8 |

### COC(=O)c1ccncc1NC(C)=O

| ion formed | atom | proton affinity (kcal/mol) |
| --- | --- | --- |
| COC(=O)c1cc[nH+]cc1NC(C)=O | N | 227.1 |
| COC(=O)c1ccncc1NC(C)=[OH+] | O | 213.5 |